Distorted molecules: calculated positions (Å) and forces (eV/Å, ±0.009); atoms in the order of the SMILES, hydrogens last

# C=C/C=C\C=C/[Si](C)(C)C

Energy above the relaxed shape: 7.933 eV

Positions:
C1 -2.146 -4.252 -1.738
C2 -1.355 -3.374 -0.947
C3 -1.469 -1.820 -1.214
C4 -0.835 -0.963 -0.548
C5 0.180 -1.224 0.340
C6 0.755 -0.353 0.904
Si7 0.809 1.549 0.711
C8 2.292 2.312 1.798
C9 1.318 2.073 -1.070
C10 -0.866 2.259 1.165
H11 -2.958 -3.866 -2.587
H12 -2.086 -5.347 -1.601
H13 -0.726 -3.782 -0.271
H14 -2.235 -1.591 -2.066
H15 -0.943 -0.137 -0.878
H16 0.461 -2.293 0.570
H17 1.712 -0.714 1.716
H18 1.942 2.118 2.968
H19 2.102 3.576 1.813
H20 3.052 2.038 1.574
H21 0.748 1.733 -1.674
H22 2.393 1.757 -1.173
H23 1.359 3.097 -1.137
H24 -0.790 3.416 1.072
H25 -1.619 1.859 0.452
H26 -1.052 1.918 2.229

Forces:
C1 -0.114 2.305 -0.023
C2 -4.732 1.367 -5.386
C3 -4.314 -7.488 -3.532
C4 1.733 -6.001 2.818
C5 -3.812 -10.823 -3.027
C6 10.393 9.526 8.810
Si7 1.366 0.672 -0.083
C8 -20.560 8.184 7.332
C9 7.597 1.431 8.723
C10 0.517 1.026 0.423
H11 2.423 -0.897 2.460
H12 -0.035 0.795 -0.081
H13 1.897 -0.981 2.078
H14 1.568 -0.223 1.768
H15 -1.240 10.993 -3.302
H16 -0.630 1.114 -0.449
H17 -2.701 1.044 -2.234
H18 1.407 0.079 -2.848
H19 0.935 -3.549 -0.521
H20 16.707 -5.612 -4.465
H21 -6.729 -4.450 -7.993
H22 -1.127 -0.091 -0.268
H23 -0.140 2.540 -0.001
H24 -0.430 -1.970 0.354
H25 0.261 0.350 0.677
H26 -0.240 0.657 -1.230

# O=C(O)c1ccno1

Energy above the relaxed shape: 5.592 eV

Positions:
O1 -2.421 -0.813 0.004
C2 -1.061 -0.917 0.516
O3 -0.774 -1.826 1.413
C4 -0.065 -0.105 -0.009
C5 0.007 0.785 -0.904
C6 1.627 1.210 -0.563
N7 2.048 0.259 -0.029
O8 1.178 -0.331 0.623
H9 -1.872 -2.324 1.661
H10 -0.674 1.323 -1.682
H11 2.051 1.968 -1.298

Forces:
O1 7.627 -0.562 2.996
C2 -9.975 -1.459 -2.169
O3 -4.409 -1.703 1.039
C4 0.642 -2.040 2.938
C5 1.839 6.025 -3.159
C6 -6.239 7.400 -9.779
N7 8.798 -2.079 3.790
O8 -4.376 -5.169 2.176
H9 4.631 2.373 -1.384
H10 1.322 -1.421 2.022
H11 0.140 -1.365 1.529

# CN(C)/C=C/C=C/B(O)O

Energy above the relaxed shape: 8.204 eV

Positions:
C1 0.157 -1.669 2.758
N2 -1.040 -0.878 2.243
C3 -2.208 -1.421 2.383
C4 -0.730 -0.216 0.753
C5 0.320 -0.133 0.118
C6 0.263 0.768 -0.984
C7 1.398 0.948 -1.680
B8 1.338 1.790 -3.114
O9 0.221 2.296 -3.301
O10 2.601 1.973 -3.706
H11 0.243 -2.503 1.877
H12 -0.133 -2.072 3.409
H13 0.967 -1.047 2.637
H14 -2.374 -2.334 1.853
H15 -3.089 -0.645 1.948
H16 -2.401 -1.587 3.360
H17 -1.554 0.357 0.449
H18 1.260 -0.430 0.430
H19 -0.520 1.270 -1.338
H20 2.428 0.496 -1.414
H21 0.268 3.046 -4.432
H22 2.566 2.530 -4.494

Forces:
C1 2.613 7.502 -21.222
N2 8.462 4.920 -3.924
C3 -6.909 0.538 -3.270
C4 -7.071 -2.968 8.824
C5 4.064 1.514 -2.689
C6 5.333 -1.765 -0.404
C7 1.759 0.428 -2.267
B8 7.262 -2.963 3.803
O9 -5.450 5.872 -6.700
O10 -1.467 0.036 -0.306
H11 0.428 1.298 1.980
H12 -6.078 -9.695 17.458
H13 1.905 0.990 0.890
H14 -0.299 -1.201 -0.691
H15 2.049 -1.969 1.242
H16 -0.994 -0.542 3.329
H17 -1.466 0.259 -0.123
H18 1.589 -1.057 0.330
H19 -3.553 1.453 -0.795
H20 -1.969 0.522 -0.191
H21 -0.310 -3.021 4.587
H22 0.101 -0.148 0.140

# O=C(O)C(CCO)C(=O)O

Energy above the relaxed shape: 1.641 eV

Positions:
O1 1.005 -2.257 -1.130
C2 1.099 -1.280 -0.515
O3 2.110 -0.448 -0.565
C4 -0.174 -0.664 0.091
C5 -0.498 0.693 -0.431
C6 -0.044 1.918 0.452
O7 1.343 1.706 0.533
C8 -1.432 -1.645 0.148
O9 -2.487 -1.097 0.530
O10 -1.340 -2.791 -0.310
H11 1.913 0.302 -0.145
H12 0.044 -0.551 1.086
H13 -1.566 0.836 -0.529
H14 -0.055 0.931 -1.388
H15 -0.484 1.817 1.395
H16 -0.334 2.777 -0.019
H17 1.739 2.384 1.135
H18 -0.503 -2.859 -0.655

Forces:
O1 0.974 -4.795 -2.223
C2 -2.261 5.042 0.886
O3 2.460 -5.616 -2.830
C4 -0.280 -2.075 -0.530
C5 -0.743 2.696 -0.084
C6 0.346 -4.533 -0.842
O7 1.415 2.184 1.426
C8 -2.397 7.244 1.305
O9 2.139 -1.740 -0.393
O10 -3.193 -3.510 0.372
H11 -1.091 5.085 2.921
H12 0.469 0.339 2.850
H13 -0.280 -0.397 -0.115
H14 0.116 -0.437 -0.482
H15 -0.720 0.089 1.588
H16 -0.412 2.374 -1.177
H17 -0.360 -1.032 -0.875
H18 3.821 -0.917 -1.799

# C[Si](C)(C)[C@H](Cl)CC(F)(F)F

Energy above the relaxed shape: 3.657 eV

Positions:
C1 -0.483 -0.215 -2.220
Si2 0.663 0.298 -0.643
C3 2.022 -1.002 -0.324
C4 1.534 1.838 -1.217
C5 -0.316 0.552 0.896
Cl6 0.819 1.151 2.004
C7 -1.110 -0.740 1.185
C8 -2.075 -0.566 2.291
F9 -1.818 -0.033 3.489
F10 -2.766 -1.603 2.626
F11 -3.190 0.275 1.759
H12 -1.269 0.346 -2.185
H13 0.052 -0.370 -3.116
H14 -0.864 -1.229 -1.983
H15 1.618 -1.911 -0.231
H16 2.591 -0.673 0.386
H17 2.601 -1.236 -1.285
H18 1.995 1.884 -2.221
H19 2.089 2.191 -0.512
H20 0.681 2.574 -1.421
H21 -1.024 1.353 0.648
H22 -0.267 -1.385 1.754
H23 -1.543 -1.200 0.477

Forces:
C1 4.427 -4.363 3.583
Si2 1.168 -1.233 -3.889
C3 -2.147 1.190 -6.502
C4 -5.098 -0.516 -4.681
C5 -2.463 -0.232 -2.683
Cl6 0.963 0.326 1.974
C7 6.829 2.713 9.044
C8 -4.993 2.739 0.482
F9 1.625 0.723 -1.111
F10 -0.164 -2.838 -0.401
F11 2.280 -0.551 0.454
H12 -4.560 3.723 -0.669
H13 0.522 0.601 -1.028
H14 0.090 0.234 -0.020
H15 -1.639 -3.549 1.467
H16 3.536 1.357 4.201
H17 -0.437 1.140 1.126
H18 0.183 -0.779 0.694
H19 3.683 2.474 4.065
H20 0.894 -0.570 0.670
H21 0.007 -0.059 0.330
H22 -1.808 0.613 -1.670
H23 -2.900 -3.139 -5.437

# CO[C@H]1C(=O)NC(=O)[C@@H]1[SiH3]

Energy above the relaxed shape: 0.251 eV

Positions:
C1 0.865 2.167 1.667
O2 -0.158 1.366 1.024
C3 0.290 0.314 0.206
C4 0.738 -0.884 1.057
O5 1.685 -0.931 1.801
N6 -0.163 -1.903 0.837
C7 -1.162 -1.602 -0.081
O8 -2.053 -2.351 -0.391
C9 -0.887 -0.217 -0.614
Si10 -0.563 -0.262 -2.471
H11 1.471 1.485 2.321
H12 0.437 2.927 2.154
H13 1.574 2.491 0.858
H14 1.141 0.647 -0.401
H15 -0.116 -2.790 1.312
H16 -1.767 0.404 -0.436
H17 -0.207 1.106 -2.892
H18 -1.749 -0.738 -3.196
H19 0.585 -1.160 -2.711

Forces:
C1 2.951 -4.617 -2.851
O2 -0.317 0.596 0.422
C3 0.231 0.240 0.183
C4 -0.033 0.000 -0.040
O5 0.038 0.025 0.037
N6 -0.014 0.031 -0.025
C7 0.039 -0.014 0.030
O8 -0.014 -0.001 -0.007
C9 -0.014 0.044 0.030
Si10 0.020 -0.012 0.008
H11 -0.597 0.858 -0.216
H12 -1.702 2.688 1.698
H13 -0.597 0.176 0.744
H14 0.021 -0.007 -0.013
H15 -0.006 -0.016 0.012
H16 0.008 0.002 -0.001
H17 0.000 0.002 -0.005
H18 -0.007 -0.001 -0.003
H19 -0.010 0.007 -0.005

# O=C[C@H](O)CC(=O)Cc1ccc(Cl)cc1

Energy above the relaxed shape: 0.511 eV

Positions:
O1 -1.982 1.666 -2.560
C2 -0.905 1.822 -3.101
C3 0.456 1.628 -2.481
O4 1.323 0.964 -3.401
C5 0.321 0.821 -1.148
C6 -0.323 -0.476 -1.291
O7 -0.165 -1.140 -2.347
C8 -1.182 -1.017 -0.217
C9 -0.477 -0.943 1.131
C10 0.656 -1.716 1.350
C11 1.340 -1.599 2.573
C12 0.925 -0.714 3.562
Cl13 1.716 -0.578 5.017
C14 -0.243 0.064 3.275
C15 -0.917 -0.046 2.119
H16 -0.902 2.116 -4.193
H17 0.881 2.567 -2.282
H18 1.045 0.055 -3.420
H19 -0.287 1.456 -0.464
H20 1.305 0.706 -0.730
H21 -1.444 -2.012 -0.449
H22 -2.057 -0.422 -0.208
H23 0.983 -2.430 0.608
H24 2.215 -2.250 2.799
H25 -0.536 0.724 4.057
H26 -1.795 0.579 1.903

Forces:
O1 0.840 -0.035 0.209
C2 -1.125 0.320 -1.292
C3 -0.265 -2.859 0.325
O4 -0.043 1.273 0.180
C5 -0.420 2.737 -0.065
C6 0.083 -2.411 -3.156
O7 -0.172 1.153 1.808
C8 1.102 0.303 1.249
C9 -0.255 0.129 -0.560
C10 -0.125 0.302 0.888
C11 1.017 -0.873 0.334
C12 -2.033 0.091 -2.735
Cl13 0.716 0.151 1.327
C14 1.990 -0.397 2.233
C15 -0.805 -0.151 -1.855
H16 0.301 -0.177 0.752
H17 0.597 1.315 0.274
H18 -0.356 -0.748 0.043
H19 0.512 -0.449 -0.171
H20 0.437 -0.071 0.305
H21 -0.278 -1.100 -0.385
H22 -1.057 0.677 0.115
H23 0.079 0.019 -0.030
H24 -0.732 0.593 -0.367
H25 -0.414 0.531 0.319
H26 0.408 -0.320 0.254

# C=C(C)CO[N+](=O)[O-]

Energy above the relaxed shape: 5.597 eV

Positions:
C1 1.018 0.871 -1.031
C2 0.688 -0.002 -0.428
C3 0.698 -1.349 -0.883
C4 0.250 0.035 0.999
O5 -1.206 -0.431 1.369
N6 -2.005 0.603 0.837
O7 -3.139 0.059 0.879
O8 -1.638 1.704 0.436
H9 1.066 1.850 -0.847
H10 1.382 1.019 -1.965
H11 0.885 -1.505 -1.913
H12 1.295 -2.116 -0.300
H13 -0.287 -2.172 -0.831
H14 0.350 1.265 1.354
H15 0.968 -0.515 1.849

Forces:
C1 6.348 16.937 -11.585
C2 -7.737 -18.257 13.419
C3 -2.010 -7.263 -0.263
C4 1.214 3.007 5.374
O5 4.985 2.676 -1.727
N6 -3.865 -2.107 0.104
O7 1.109 2.935 -0.799
O8 -0.544 -2.241 0.930
H9 -0.529 3.848 2.764
H10 1.046 -1.758 -3.455
H11 0.780 0.254 -1.077
H12 0.249 1.461 -0.459
H13 1.541 3.166 0.259
H14 -0.552 -3.611 -0.785
H15 -2.035 0.951 -2.700